**Geometry and vibrations (computed, isolated molecules, Å, at the energy minimum)**

C#CC[C@@H]1N[C@H]1CCl, C6H8ClN:

16
C#CC[C@@H]1N[C@H]1CCl C6H8ClN
H -0.49 -0.16 2.25
Cl 1.47 2.98 -0.03
N -0.78 -0.13 -1.20
H 1.25 0.00 -0.39
H -0.57 -1.13 -1.21
C 0.37 0.58 -0.62
C -0.81 -0.67 1.34
C 0.77 -2.76 0.84
H -0.34 2.42 -1.44
C 0.06 -1.82 1.09
H -1.82 -1.03 1.51
C 0.60 1.94 -1.21
H -1.51 1.15 0.35
C -0.83 0.32 0.19
H 1.22 1.89 -2.10
H 1.40 -3.59 0.64

Vibrational wavenumbers, cm⁻¹: 54, 83, 131, 156, 266, 327, 335, 395, 431, 644, 646, 668, 755, 806, 811, 907, 929, 968, 989, 1058, 1092, 1138, 1164, 1186, 1255, 1277, 1278, 1308, 1348, 1382, 1480, 1494, 1506, 2176, 3046, 3087, 3096, 3150, 3155, 3169, 3461, 3489
Zero-point energy: 335.5 kJ/mol
Entropy at 298.15 K (vibrations below 60 cm^-1 counted as 60): 386.4 J/(mol K)
Rotational constants (GHz): 3.302, 0.841, 0.793

NCC(=O)CCC(=O)C(N)=O, C6H10N2O3:

21
NCC(=O)CCC(=O)C(N)=O C6H10N2O3
C 1.40 -0.01 -0.65
C 2.52 -0.60 -1.52
H -1.14 0.76 2.33
N 3.48 -1.21 -0.80
H -2.13 -1.41 2.53
O -1.54 -1.07 -0.07
C 0.26 0.63 -1.38
C -1.44 0.06 0.37
C -1.99 0.44 1.73
O 2.50 -0.49 -2.73
H 0.66 1.40 -2.04
H 4.25 -1.64 -1.27
H -1.56 1.69 -0.97
H 3.39 -1.24 0.20
H -3.50 -0.90 1.86
O 1.48 -0.06 0.56
N -2.72 -0.59 2.43
C -0.78 1.17 -0.42
H -2.62 1.32 1.61
H -0.17 -0.13 -2.04
H -0.34 1.89 0.27

Vibrational wavenumbers, cm⁻¹: 21, 41, 50, 77, 100, 174, 180, 210, 269, 306, 333, 355, 394, 431, 472, 527, 604, 617, 652, 713, 744, 814, 838, 934, 968, 988, 1018, 1075, 1097, 1114, 1159, 1170, 1214, 1256, 1360, 1372, 1396, 1406, 1425, 1441, 1459, 1465, 1604, 1679, 1760, 1780, 1784, 3033, 3049, 3069, 3074, 3098, 3111, 3507, 3582, 3602, 3745
Zero-point energy: 440.9 kJ/mol
Entropy at 298.15 K (vibrations below 60 cm^-1 counted as 60): 463.9 J/(mol K)
Rotational constants (GHz): 2.517, 0.528, 0.492